Enthalpies of isomers (computed, isolated molecules, 298.15 K):

C13H16N2 (±0.03 eV):

| isomer | relative enthalpy (eV) |
| --- | --- |
| Cc1ccc([C@@](N)(C#N)CC2CC2)cc1 | 0.101 |
| Cc1ccc(C[C@@](N)(C#N)C2CC2)cc1 | 0.000 |

C5H9NO (±0.014 eV):

| isomer | relative enthalpy (eV) |
| --- | --- |
| C/[N+]([O-])=C/C1CC1 | 3.483 |
| C=CC[C@@H](C)N=O | 3.342 |
| NC[C@@H]1C=C1CO | 3.237 |
| O[C@@H]1C[N@@]1C1CC1 | 2.856 |
| C=CCN/C=C\O | 2.119 |
| C=CC/C=N/CO | 1.906 |
| NC[C@@H]1CCC1=O | 1.410 |
| C/N=C(\C)C(C)=O | 1.039 |
| CC[C@@H](C#N)CO | 0.843 |
| C[C@@H](C#N)CCO | 0.821 |
| C=CCCC(N)=O | 0.541 |
| O=C1CCCCN1 | 0.000 |

C8H16 (±0.016 eV):

| isomer | relative enthalpy (eV) |
| --- | --- |
| CC[C@@H](C)CC1CC1 | 1.203 |
| CC(C)CCC1CC1 | 1.183 |
| C=CC(C)(C)CCC | 0.846 |
| C=C(C)CCCCC | 0.830 |
| CC/C=C/C(C)(C)C | 0.731 |
| C[C@@H]1CCCC[C@H]1C | 0.000 |

C7H11NO3 (±0.009 eV):

| isomer | relative enthalpy (eV) |
| --- | --- |
| CC(=O)C/C=C/C(=O)OCN | 0.039 |
| CC(=O)C/C=C\C(=O)OCN | 0.000 |

C4H10N2O2S (±0.008 eV):

| isomer | relative enthalpy (eV) |
| --- | --- |
| C[S@@](=O)C/C(CN)=N\O | 0.047 |
| C[S@@](=O)C/C(CN)=N/O | 0.000 |

C10H17FO (±0.01 eV):

| isomer | relative enthalpy (eV) |
| --- | --- |
| C=C[C@@H](F)OC/C=C\C(C)(C)C | 0.163 |
| C=C[C@@H](F)OC/C=C/C(C)(C)C | 0.000 |